Bond dissociation enthalpies, computed (isolated molecules, 298.15 K, ±0.5 kcal/mol):

Clc1ccc(CBr)cc1

bond  radicals formed           bond dissociation enthalpy (kcal/mol)
C-Br  [CH2]c1ccc(Cl)cc1 + [Br]  58.0
C-H   Clc1ccc([CH]Br)cc1 + [H]  87.9
C-Cl  [Cl] + BrCc1cc[c]cc1      97.0
C-C   Clc1cc[c]cc1 + [CH2]Br    103.0
C-H   Clc1c[c]c(CBr)cc1 + [H]   113.4
C-H   Clc1[c]cc(CBr)cc1 + [H]   114.7

FC(F)(F)CBr

bond  radicals formed       bond dissociation enthalpy (kcal/mol)
C-Br  [CH2]C(F)(F)F + [Br]  68.9
C-C   F[C](F)F + [CH2]Br    96.1
C-H   FC(F)(F)[CH]Br + [H]  100.7
C-F   [F] + F[C](F)CBr      123.7

FC(F)(F)OCBr

bond  radicals formed        bond dissociation enthalpy (kcal/mol)
C-Br  [CH2]OC(F)(F)F + [Br]  67.2
C-O   [O]C(F)(F)F + [CH2]Br  94.1
C-O   F[C](F)F + [O]CBr      99.3
C-H   FC(F)(F)O[CH]Br + [H]  99.7
C-F   [F] + F[C](F)OCBr      126.8

FC(F)CBr

bond  radicals formed    bond dissociation enthalpy (kcal/mol)
C-Br  [CH2]C(F)F + [Br]  70.1
C-C   F[CH]F + [CH2]Br   92.7
C-H   F[C](F)CBr + [H]   99.4
C-H   FC(F)[CH]Br + [H]  100.4
C-F   [F] + F[CH]CBr     116.6

Fc1ccc(CBr)cc1

bond  radicals formed          bond dissociation enthalpy (kcal/mol)
C-Br  [CH2]c1ccc(F)cc1 + [Br]  58.5
C-H   Fc1ccc([CH]Br)cc1 + [H]  88.4
C-C   Fc1cc[c]cc1 + [CH2]Br    103.2
C-H   Fc1c[c]c(CBr)cc1 + [H]   113.5
C-H   Fc1[c]cc(CBr)cc1 + [H]   115.4
C-F   [F] + BrCc1cc[c]cc1      126.6

N#Cc1ccc(CBr)cc1

bond  radicals formed            bond dissociation enthalpy (kcal/mol)
C-Br  [CH2]c1ccc(C#N)cc1 + [Br]  57.1
C-H   N#Cc1ccc([CH]Br)cc1 + [H]  87.3
C-C   N#Cc1cc[c]cc1 + [CH2]Br    102.5
C-H   N#Cc1c[c]c(CBr)cc1 + [H]   113.9
C-H   N#Cc1[c]cc(CBr)cc1 + [H]   114.7
C-C   [C]#N + BrCc1cc[c]cc1      133.5

Nc1ccc(CBr)cc1

bond  radicals formed          bond dissociation enthalpy (kcal/mol)
C-Br  [CH2]c1ccc(N)cc1 + [Br]  58.3
C-H   Nc1ccc([CH]Br)cc1 + [H]  87.7
N-H   [NH]c1ccc(CBr)cc1 + [H]  91.1
C-C   Nc1cc[c]cc1 + [CH2]Br    104.0
C-N   [NH2] + BrCc1cc[c]cc1    104.8
C-H   Nc1c[c]c(CBr)cc1 + [H]   113.0
C-H   Nc1[c]cc(CBr)cc1 + [H]   113.4

[SiH3]CBr

bond  radicals formed     bond dissociation enthalpy (kcal/mol)
C-Br  [CH2][SiH3] + [Br]  67.4
C-Si  [SiH3] + [CH2]Br    85.2
Si-H  [SiH2]CBr + [H]     91.8
C-H   [SiH3][CH]Br + [H]  95.9